Geometry (computed, isolated molecules, Å, at the energy minimum)

28
C12H15N
C 2.3844 1.4998 1.3329
C 2.6401 0.3630 0.5709
H -1.3025 -2.6940 0.7504
H 0.3450 -1.3430 -2.4245
H 1.8350 -1.1216 -0.7219
C 3.4406 2.1272 2.0720
C 1.0911 2.0257 1.3759
H -0.5957 0.9674 -2.5911
H -0.7657 -1.3588 1.7680
N 4.2922 2.6344 2.6713
C -0.8385 -0.3615 -0.8885
C 1.6099 -0.2405 -0.1410
H -2.3601 0.1735 0.5420
C -0.4003 -1.5977 -1.6707
H 0.8913 2.9078 1.9670
C -1.9772 -0.7384 0.0793
H -1.7483 1.5583 -1.3932
H -0.9163 1.8373 0.7063
C 0.3116 0.2694 -0.1135
H -2.4377 -1.9078 1.8354
C -1.5956 -1.7319 1.1679
C 0.0771 1.4137 0.6598
H -2.7974 -1.1434 -0.5195
H 3.6399 -0.0448 0.5373
H -2.1984 0.2316 -2.4647
H 0.0160 -2.3720 -1.0285
H -1.2640 -2.0183 -2.1862
C -1.3765 0.6647 -1.8932

Structure: CCC(C)(C)c1ccc(C#N)cc1

27
C8H14N2O3
H 3.0938 -1.5338 -1.8788
C 2.3408 0.4974 -1.5738
O -1.9412 -0.3968 -1.0725
C -1.2460 0.0733 -0.0315
H -3.8029 -0.5747 -0.1753
H -1.1243 -0.2105 3.1614
H 1.4271 -2.0746 -0.0793
H 3.9884 -0.7091 -0.5898
C 1.7833 -1.0533 -0.1945
O -1.6855 2.4794 1.6566
C 3.0226 -0.7976 -1.0802
H 2.6141 1.3477 -0.9476
C 0.9918 -0.1008 -1.1206
O -1.1916 2.1104 3.7365
H 0.1738 0.4018 2.1174
C -0.0426 0.8317 -0.5119
H 0.4021 1.4044 0.2994
H -0.3859 1.5480 -1.2594
H 2.4493 0.7746 -2.6197
H 0.5436 -0.6681 -1.9366
C -0.9078 0.3366 2.2515
H -3.5319 -1.4387 -1.7185
H -2.8307 -2.0523 -0.1917
N -1.3155 1.7679 2.5720
C -3.1045 -1.1669 -0.7601
N -1.6388 -0.1879 1.1538
H 1.9185 -0.6083 0.7932

Structure: CO/C(CC1CCC1)=N/C[N+](=O)[O-]

31
C9H17BrO3S
C -2.2820 0.8536 -0.0482
C 2.2128 -0.8960 1.0016
S 0.2847 -0.3610 -1.7334
H -0.5039 -2.0261 -3.0956
H 3.7050 0.5905 1.4088
H 0.2837 -0.9112 1.9304
O 1.6661 -0.6981 -1.9510
C 0.0040 -0.0123 0.0523
C 2.6192 0.5113 1.3866
H 0.4321 -2.0602 0.6171
H 2.6820 -1.1933 0.0707
H 2.2527 0.7269 2.3937
H 2.4330 1.3269 -0.6013
H -3.8701 -0.5351 -0.4672
C -0.6816 -1.8090 -2.0445
C 0.7032 -1.0532 0.9322
O -0.2969 0.7199 -2.4828
C 0.4985 1.3988 0.3581
C 2.0216 1.5039 0.3927
H 2.2953 2.5194 0.6788
H -1.7283 -1.5972 -1.8597
C -3.6707 0.3127 0.1860
H -3.7852 -0.0129 1.2180
H -2.0941 1.7142 0.5957
H -2.1433 1.1580 -1.0853
O -1.3726 -0.2047 0.2858
Br 2.8920 -2.1721 2.3209
H -4.4085 1.0866 -0.0197
H -0.3273 -2.6290 -1.4276
H 0.0804 2.1034 -0.3592
H 0.0982 1.6454 1.3460

Structure: CCO[C@@]1(S(C)(=O)=O)CCC[C@@H](Br)C1

19
C6H8N2O2S
H 0.6339 0.2535 3.1440
C 0.8826 -0.7128 -1.1218
H 1.1675 -1.3220 2.4872
H -3.1374 1.4372 -0.8235
H -3.4351 -0.5649 -2.3549
N -2.4114 0.7787 -1.0387
H 2.8544 -0.9291 -0.4022
O 1.2373 1.7947 0.8994
H 1.1011 -1.4072 -1.9249
C 1.8868 -0.4682 -0.2660
C -0.4875 -0.2389 -1.1686
C -2.5147 -0.2984 -1.8659
C -1.1233 0.8353 -0.5865
H -0.7573 1.6171 0.0518
C 0.7312 -0.3568 2.2488
N -1.3787 -0.9329 -1.9736
S 1.8353 0.5186 1.1827
O 3.1455 0.4630 1.7595
H -0.2303 -0.4669 1.7531

Structure: CS(=O)(=O)/C=C\c1c[nH]cn1

23
C8H9F3N2O
C 0.0261 0.3601 -0.4172
F -1.3207 -3.0319 1.2479
N -0.2855 0.8353 -1.6239
H -1.0657 2.7207 -0.1482
H -0.5902 -2.0402 -3.3512
C 0.0705 -1.0341 -0.2023
C -0.1229 -1.9092 -1.2454
F -0.3608 -2.2311 2.9992
C -0.0766 2.6508 0.2917
H -0.0671 -2.9719 -1.0614
F -1.7052 -1.0094 1.8391
H 2.3074 1.5959 0.8234
H 1.3530 1.6857 2.3138
H -0.7775 0.4326 -3.5729
H 1.6990 0.1165 1.5911
O 0.3247 -1.5362 1.0787
C -0.5164 -0.0200 -2.6254
C 1.4691 1.1518 1.3726
H -0.0515 3.2164 1.2212
C -0.4221 -1.3934 -2.5042
C -0.7601 -1.9398 1.7745
N 0.2316 1.2668 0.6102
H 0.6409 3.0845 -0.4114

Structure: CN(C)c1ncccc1OC(F)(F)F